## Reaction enthalpies from bond strengths, computed (isolated molecules, 298.15 K, bond dissociation enthalpies in kJ/mol, machine-learned potential, ±2 kJ/mol)

CC(S)CCCN + methane, C → CCCN + CC(C)S: ΔH 11.8 kJ/mol
  broken: C-C in CC(S)CCCN 369.9, C-H in methane, C 438.0
  formed: C-C in CCCN 375.2, C-H in CC(C)S 420.9

OB(O)n1cccc1 + methane, C → Cc1cccn1B(O)O + hydrogen, [H][H]: ΔH 51.1 kJ/mol
  broken: C-H in OB(O)n1cccc1 493.8, C-H in methane, C 438.0
  formed: C-C in Cc1cccn1B(O)O 445.3, H-H in hydrogen, [H][H] 435.4

CN(C)C(=O)CCN + ammonia, N → NCCC(N)=O + dimethylamine, CNC: ΔH 19.3 kJ/mol
  broken: C-N in CN(C)C(=O)CCN 381.4, N-H in ammonia, N 448.6
  formed: C-N in NCCC(N)=O 418.1, N-H in dimethylamine, CNC 392.6

C=CC1CC1CO + chloromethane, CCl → propene, C=CC + OCC1CC1Cl: ΔH 2.8 kJ/mol
  broken: C-C in C=CC1CC1CO 461.4, C-Cl in chloromethane, CCl 349.7
  formed: C-C in propene, C=CC 423.0, C-Cl in OCC1CC1Cl 385.3